Bond lengths and angles, computed (gas phase, atoms numbered as in the SMILES, hydrogens last)

C[Si](C)(C)[C@@]1(O)S[C@@H](CCO)[C@@H]1S(N)(=O)=O

bond,length (Å)
C1-Si2,1.869
Si2-C3,1.863
Si2-C4,1.859
Si2-C5,1.903
C5-O6,1.412
C5-S7,1.849
S7-C8,1.838
C8-C9,1.516
C9-C10,1.523
C10-O11,1.418
C8-C12,1.544
C12-S13,1.775
S13-N14,1.625
S13=O15,1.433
S13=O16,1.429
C12-C5,1.562
C1-H17,1.090
C1-H18,1.092
C1-H19,1.091
C3-H20,1.092
C3-H21,1.090
C3-H22,1.091
C4-H23,1.090
C4-H24,1.091
C4-H25,1.091
O6-H26,0.968
C8-H27,1.090
C9-H28,1.093
C9-H29,1.091
C10-H30,1.089
C10-H31,1.094
O11-H32,0.964
C12-H33,1.090
N14-H34,1.010
N14-H35,1.013

angle,value (degrees)
C1-Si2-C3,110.2
C1-Si2-C4,111.5
C1-Si2-C5,107.2
C3-Si2-C4,111.4
C3-Si2-C5,109.4
C4-Si2-C5,106.9
Si2-C5-O6,106.3
Si2-C5-S7,112.9
Si2-C5-C12,116.2
O6-C5-S7,114.3
O6-C5-C12,116.4
S7-C5-C12,90.4
C5-S7-C8,79.5
S7-C8-C9,115.2

C[Si](C)(C)[C@@]1(O)S[C@@H](CCO)[C@H]1S(N)(=O)=O

bond,length (Å)
C1-Si2,1.869
Si2-C3,1.862
Si2-C4,1.865
Si2-C5,1.924
C5-O6,1.409
C5-S7,1.864
S7-C8,1.842
C8-C9,1.518
C9-C10,1.520
C10-O11,1.419
C8-C12,1.542
C12-S13,1.777
S13-N14,1.636
S13=O15,1.431
S13=O16,1.430
C12-C5,1.545
C1-H17,1.091
C1-H18,1.091
C1-H19,1.090
C3-H20,1.093
C3-H21,1.087
C3-H22,1.090
C4-H23,1.091
C4-H24,1.089
C4-H25,1.091
O6-H26,0.964
C8-H27,1.088
C9-H28,1.093
C9-H29,1.090
C10-H30,1.090
C10-H31,1.093
O11-H32,0.960
C12-H33,1.091
N14-H34,1.009
N14-H35,1.009

angle,value (degrees)
C1-Si2-C3,111.1
C1-Si2-C4,109.8
C1-Si2-C5,109.6
C3-Si2-C4,108.6
C3-Si2-C5,114.7
C4-Si2-C5,102.5
Si2-C5-O6,103.0
Si2-C5-S7,110.4
Si2-C5-C12,127.3
O6-C5-S7,114.4
O6-C5-C12,113.0
S7-C5-C12,88.6
C5-S7-C8,78.8
S7-C8-C9,115.1

C[Si](C)(C)[C@@]1(O)S[C@H](CCO)[C@@H]1S(N)(=O)=O

bond,length (Å)
C1-Si2,1.859
Si2-C3,1.865
Si2-C4,1.865
Si2-C5,1.904
C5-O6,1.410
C5-S7,1.850
S7-C8,1.834
C8-C9,1.520
C9-C10,1.525
C10-O11,1.415
C8-C12,1.546
C12-S13,1.780
S13-N14,1.636
S13=O15,1.434
S13=O16,1.434
C12-C5,1.567
C1-H17,1.091
C1-H18,1.090
C1-H19,1.091
C3-H20,1.091
C3-H21,1.090
C3-H22,1.091
C4-H23,1.091
C4-H24,1.091
C4-H25,1.091
O6-H26,0.969
C8-H27,1.090
C9-H28,1.093
C9-H29,1.090
C10-H30,1.090
C10-H31,1.093
O11-H32,0.964
C12-H33,1.090
N14-H34,1.011
N14-H35,1.012

angle,value (degrees)
C1-Si2-C3,111.7
C1-Si2-C4,111.5
C1-Si2-C5,107.2
C3-Si2-C4,110.9
C3-Si2-C5,107.0
C4-Si2-C5,108.4
Si2-C5-O6,107.2
Si2-C5-S7,112.7
Si2-C5-C12,114.2
O6-C5-S7,113.7
O6-C5-C12,117.7
S7-C5-C12,90.8
C5-S7-C8,78.2
S7-C8-C9,116.5

C[Si](C)(C)[C@@]1(O)S[C@H](CCO)[C@H]1S(N)(=O)=O

bond,length (Å)
C1-Si2,1.869
Si2-C3,1.863
Si2-C4,1.860
Si2-C5,1.922
C5-O6,1.404
C5-S7,1.878
S7-C8,1.843
C8-C9,1.518
C9-C10,1.519
C10-O11,1.421
C8-C12,1.531
C12-S13,1.776
S13-N14,1.629
S13=O15,1.432
S13=O16,1.427
C12-C5,1.536
C1-H17,1.091
C1-H18,1.090
C1-H19,1.092
C3-H20,1.090
C3-H21,1.091
C3-H22,1.091
C4-H23,1.088
C4-H24,1.091
C4-H25,1.092
O6-H26,0.964
C8-H27,1.090
C9-H28,1.093
C9-H29,1.094
C10-H30,1.090
C10-H31,1.093
O11-H32,0.963
C12-H33,1.092
N14-H34,1.011
N14-H35,1.010

angle,value (degrees)
C1-Si2-C3,109.6
C1-Si2-C4,112.0
C1-Si2-C5,109.1
C3-Si2-C4,110.3
C3-Si2-C5,103.6
C4-Si2-C5,112.0
Si2-C5-O6,105.6
Si2-C5-S7,108.7
Si2-C5-C12,124.9
O6-C5-S7,115.4
O6-C5-C12,113.9
S7-C5-C12,87.8
C5-S7-C8,76.5
S7-C8-C9,118.5